**Enthalpies of isomers, calculated (gas phase, 298.15 K)**

**C6H11Br (±1.4 kJ/mol)**

| isomer | enthalpy above the lowest of these (kJ/mol) |
| --- | --- |
| CCC/C=C/CBr | 0.0 |
| C[C@H](Br)CC1CC1 | 20.3 |
| C[C@H](CBr)C1CC1 | 24.4 |

**C14H14O (±3 kJ/mol)**

| isomer | enthalpy above the lowest of these (kJ/mol) |
| --- | --- |
| OCc1ccccc1Cc1ccccc1 | 0.0 |
| CCOc1cccc(-c2ccccc2)c1 | 8.4 |
| C=C/C=C(\C(=O)C(=C)C)c1ccccc1 | 137.9 |
| C#CC1=CCC[C@H]1c1ccc(OC)cc1 | 235.1 |
| C=C[C@H](O/C=C/C#CC)c1ccccc1 | 292.6 |
| C#CC[C@H](C=C)O/C=C\c1ccccc1 | 305.6 |

**C8H10N2O2 (±0.9 kJ/mol)**

| isomer | enthalpy above the lowest of these (kJ/mol) |
| --- | --- |
| OCCc1cccc(/C=N/O)n1 | 0.0 |
| OCCc1cccc(/C=N\O)n1 | 9.6 |

**C13H20O2 (±3 kJ/mol)**

| isomer | enthalpy above the lowest of these (kJ/mol) |
| --- | --- |
| CC(C)(C)C(O)(O)CCc1ccccc1 | 0.0 |
| CC(C)(C)CC(O)(O)Cc1ccccc1 | 6.4 |

**C16H30N4O2S2 (±1.4 kJ/mol)**

| isomer | enthalpy above the lowest of these (kJ/mol) |
| --- | --- |
| CC(C)C[C@](C)(CSc1ccn[nH]1)[C@@H]1CCC[C@H](S(N)(=O)=O)NC1 | 0.0 |
| CC(C)C[C@](C)(CSc1ccn[nH]1)[C@H]1CCC[C@@H](S(N)(=O)=O)NC1 | 3.7 |
| CC(C)C[C@](C)(CSc1ccn[nH]1)[C@H]1CCC[C@H](S(N)(=O)=O)NC1 | 7.2 |
| CC(C)C[C@](C)(CSc1ccn[nH]1)[C@@H]1CCC[C@@H](S(N)(=O)=O)NC1 | 16.8 |

**C6H10FN (±0.8 kJ/mol)**

| isomer | enthalpy above the lowest of these (kJ/mol) |
| --- | --- |
| N[C@H]1C[C@H]1/C=C/CF | 0.0 |
| N[C@H]1C[C@@H]1/C=C/CF | 3.2 |
| N[C@H]1C[C@H]1/C=C\CF | 7.1 |
| N[C@H]1C[C@@H]1/C=C\CF | 10.8 |

**C12H12O3 (±1 kJ/mol)**

| isomer | enthalpy above the lowest of these (kJ/mol) |
| --- | --- |
| O=C(O)[C@H]1C[C@@H]1/C=C\Oc1ccccc1 | 0.0 |
| O=C(O)[C@H]1C[C@H]1/C=C\Oc1ccccc1 | 2.0 |
| O=C(O)[C@H]1C[C@@H]1/C=C/Oc1ccccc1 | 4.5 |
| O=C(O)[C@H]1C[C@H]1/C=C/Oc1ccccc1 | 5.5 |

**C5H7F3O2S (±0.9 kJ/mol)**

| isomer | enthalpy above the lowest of these (kJ/mol) |
| --- | --- |
| CS(=O)(=O)/C=C/CC(F)(F)F | 0.0 |
| CS(=O)(=O)/C=C\CC(F)(F)F | 5.9 |